Relaxed molecules, computed positions (Å). Atoms in no particular order

atom  x (Å)   y (Å)   z (Å)
O1    1.909   0.365   -0.873
H2    1.034   -0.919  2.709
P3    -1.171  0.021   -1.663
O4    -2.457  0.874   -1.884
O5    -1.764  -1.349  -1.231
H6    -2.340  1.519   -2.589
F7    -0.300  0.526   3.036
O8    -0.176  0.050   -2.736
C9    0.970   0.166   2.710
H10   -1.116  -1.841  -0.693
O11   -0.517  0.616   -0.319
O12   0.605   -1.535  0.321
H13   1.550   0.293   -1.778
P14   0.838   -0.102  0.152
H15   1.656   0.638   3.404
O16   1.279   0.677   1.435

Bonds of each atom but hydrogen, with their lengths:
O1: H13 0.976, P14 1.554
P3: O4 1.559, O5 1.554, O8 1.464, O11 1.609
O4: P3 1.559, H6 0.963
O5: P3 1.554, H10 0.975
F7: C9 1.360
O8: P3 1.464
C9: H2 1.087, F7 1.360, H15 1.084, O16 1.408
O11: P3 1.609, P14 1.604
O12: P14 1.462
P14: O1 1.554, O11 1.604, O12 1.462, O16 1.564
O16: C9 1.408, P14 1.564

Double bonds: P3=O8, O12=P14

SMILES: O=P(O)(O)O[P@@](=O)(O)OCF

Atoms in the order of the SMILES: O8, P3, O4, O5, O11, P14, O12, O1, O16, C9, F7


atom  x (Å)   y (Å)   z (Å)
H1    1.337   -1.085  1.110
H2    3.149   0.583   0.463
H3    -0.814  -1.592  -1.936
H4    0.658   0.654   -1.299
C5    -1.071  -2.692  0.461
H6    1.339   -1.640  -0.560
C7    2.647   0.744   -0.490
O8    0.408   2.985   -0.921
C9    0.866   -0.940  0.134
H10   2.814   1.769   -0.815
H11   -1.307  3.777   0.937
H12   -3.124  -2.087  0.017
C13   -1.435  -1.262  -1.101
O14   0.598   1.361   0.635
C15   -0.329  3.447   1.280
H16   0.316   4.316   1.406
C17   -2.242  -2.442  -0.514
H18   -1.973  -0.362  -1.392
C19   1.167   0.460   -0.354
H20   3.083   0.074   -1.230
C21   -0.615  -1.238  0.210
H22   -2.530  -3.247  -1.184
H23   -1.093  -0.574  0.931
F24   -0.465  2.810   2.487
C25   0.270   2.570   0.203
H26   -0.353  -3.396  0.038
H27   -1.302  -2.989  1.482

Bonds of each atom but hydrogen, with their lengths:
C5: C17 1.544, C21 1.544, H26 1.091, H27 1.088
C7: H2 1.089, H10 1.088, C19 1.513, H20 1.089
O8: C25 1.206
C9: H1 1.093, H6 1.093, C19 1.513, C21 1.513
C13: H3 1.092, C17 1.545, H18 1.088, C21 1.547
O14: C19 1.454, C25 1.325
C15: H11 1.088, H16 1.090, F24 1.372, C25 1.513
C17: C5 1.544, H12 1.089, C13 1.545, H22 1.086
C19: H4 1.091, C7 1.513, C9 1.513, O14 1.454
C21: C5 1.544, C9 1.513, C13 1.547, H23 1.091
F24: C15 1.372
C25: O8 1.206, O14 1.325, C15 1.513

Double bond: O8=C25

SMILES: C[C@@H](CC1CCC1)OC(=O)CF

Atoms in the order of the SMILES: C7, C19, C9, C21, C5, C17, C13, O14, C25, O8, C15, F24


atom  x (Å)   y (Å)   z (Å)
C1    -0.405  -1.630  -2.053
C2    0.555   0.533   0.634
O3    0.165   0.146   -0.591
C4    0.014   1.924   0.933
H5    -2.456  -3.304  -2.920
H6    0.179   0.770   3.484
H7    -0.432  -0.913  -2.878
H8    -1.329  1.653   3.165
H9    2.344   1.826   2.494
H10   -1.069  1.877   0.813
C11   -0.258  1.762   3.333
H12   -3.779  -2.467  -2.112
C13   -2.781  -2.340  -2.528
H14   -2.158  -0.871  -1.082
H15   -0.045  -2.575  -2.468
C16   2.009   -1.043  -1.597
H17   -1.755  -2.519  -0.644
O18   1.231   -0.137  1.375
H19   -2.855  -1.649  -3.369
H20   2.123   3.330   1.575
H21   2.698   -0.680  -0.837
C22   -1.803  -1.821  -1.484
H23   1.878   3.325   3.322
C24   1.747   2.741   2.411
H25   0.384   2.584   0.146
H26   -0.119  2.346   4.241
C27   0.609   -1.160  -1.033
H28   0.609   -1.817  -0.164
N29   0.330   2.486   2.219
H30   2.355   -2.018  -1.937
H31   2.017   -0.357  -2.444

Bonds of each atom but hydrogen, with their lengths:
C1: H7 1.093, H15 1.093, C22 1.521, C27 1.513
C2: O3 1.343, C4 1.522, O18 1.206
O3: C2 1.343, C27 1.448
C4: C2 1.522, H10 1.091, H25 1.092, N29 1.439
C11: H6 1.094, H8 1.090, H26 1.089, N29 1.453
C13: H5 1.090, H12 1.089, H19 1.091, C22 1.522
C16: H21 1.088, C27 1.514, H30 1.089, H31 1.090
O18: C2 1.206
C22: C1 1.521, C13 1.522, H14 1.091, H17 1.093
C24: H9 1.096, H20 1.090, H23 1.090, N29 1.453
C27: C1 1.513, O3 1.448, C16 1.514, H28 1.089
N29: C4 1.439, C11 1.453, C24 1.453

Double bond: C2=O18

SMILES: CCC[C@@H](C)OC(=O)CN(C)C

Atoms in the order of the SMILES: C13, C22, C1, C27, C16, O3, C2, O18, C4, N29, C24, C11


atom  x (Å)   y (Å)   z (Å)
H1    3.247   -0.825  1.523
H2    1.198   -0.421  -1.585
C3    -2.592  -0.657  0.247
H4    1.174   -2.484  -0.095
C5    0.854   0.179   -0.739
C6    1.168   1.671   -0.966
H7    0.996   0.177   1.392
C8    2.878   -0.426  0.579
H9    3.270   0.579   0.441
H10   -2.577  -1.328  -0.600
H11   1.191   -2.293  1.657
H12   3.268   -1.054  -0.226
C13   -0.647  0.600   -0.898
H14   -2.844  -1.118  1.189
H15   -1.198  0.761   1.219
H16   -0.630  2.832   -1.303
C17   -3.043  0.756   0.007
H18   -3.602  1.250   0.787
C19   1.352   -0.436  0.558
C20   -1.588  0.460   0.257
N21   -0.157  1.965   -1.113
C22   0.825   -1.857  0.727
H23   -0.263  -1.888  0.740
O24   2.162   2.352   -1.004
H25   -1.110  0.179   -1.794
H26   -3.330  1.023   -1.000

Bonds of each atom but hydrogen, with their lengths:
C3: H10 1.081, H14 1.079, C17 1.503, C20 1.502
C5: H2 1.093, C6 1.541, C13 1.567, C19 1.519
C6: C5 1.541, N21 1.365, O24 1.206
C8: H1 1.089, H9 1.088, H12 1.093, C19 1.526
C13: C5 1.567, C20 1.496, N21 1.466, H25 1.093
C17: C3 1.503, H18 1.079, C20 1.506, H26 1.081
C19: C5 1.519, H7 1.095, C8 1.526, C22 1.525
C20: C3 1.502, C13 1.496, H15 1.081, C17 1.506
N21: C6 1.365, C13 1.466, H16 1.006
C22: H4 1.091, H11 1.090, C19 1.525, H23 1.089
O24: C6 1.206

Double bond: C6=O24

SMILES: CC(C)[C@@H]1C(=O)N[C@@H]1C1CC1

Atoms in the order of the SMILES: C8, C19, C22, C5, C6, O24, N21, C13, C20, C17, C3


atom  x (Å)   y (Å)   z (Å)
H1    1.203   -1.084  0.705
C2    0.758   -0.593  -0.160
N3    -1.107  2.368   0.010
H4    0.652   -1.329  -0.957
F5    -1.540  -0.803  0.625
N6    -0.847  1.248   0.092
H7    1.432   0.189   -0.499
C8    -0.550  0.003   0.184

Bonds of each atom but hydrogen, with their lengths:
C2: H1 1.090, H4 1.090, H7 1.087, C8 1.478
N3: N6 1.153
F5: C8 1.351
N6: N3 1.153, C8 1.283
C8: C2 1.478, F5 1.351, N6 1.283

Double bonds: N3=N6, N6=C8

SMILES: CC(F)=[N+]=[N-]

Atoms in the order of the SMILES: C2, C8, F5, N6, N3


atom  x (Å)   y (Å)   z (Å)
H1    1.184   0.055   -2.290
S2    1.904   2.258   -1.618
H3    2.643   -0.792  1.762
C4    -2.011  0.467   0.954
H5    3.083   1.660   -1.408
C6    2.385   -1.501  0.979
H7    -2.602  0.575   -1.169
H8    -0.563  1.726   1.913
C9    0.906   0.743   -1.498
H10   -1.991  -2.145  0.091
N11   0.423   0.232   0.909
C12   1.065   0.065   -0.168
H13   -1.989  -0.317  1.712
C14   -0.660  1.190   0.969
H15   -2.486  -1.799  -1.656
C16   -2.264  -1.423  -0.668
H17   -2.787  1.183   1.236
H18   3.225   -2.147  0.749
H19   -0.121  1.056   -1.654
O20   2.088   -0.817  -0.236
H21   1.527   -2.083  1.305
C22   -2.329  -0.124  -0.383
H23   -0.626  1.939   0.172

Bonds of each atom but hydrogen, with their lengths:
S2: H5 1.339, C9 1.818
C4: H13 1.091, C14 1.532, H17 1.093, C22 1.496
C6: H3 1.087, H18 1.084, O20 1.426, H21 1.087
C9: H1 1.085, S2 1.818, C12 1.501, H19 1.085
N11: C12 1.265, C14 1.447
C12: C9 1.501, N11 1.265, O20 1.352
C14: C4 1.532, H8 1.090, N11 1.447, H23 1.094
C16: H10 1.083, H15 1.080, C22 1.331
O20: C6 1.426, C12 1.352
C22: C4 1.496, H7 1.087, C16 1.331

Double bonds: N11=C12, C16=C22

SMILES: C=CCC/N=C(\CS)OC

Atoms in the order of the SMILES: C16, C22, C4, C14, N11, C12, C9, S2, O20, C6


atom  x (Å)   y (Å)   z (Å)
C1    0.453   0.492   -1.058
C2    1.623   -2.213  1.064
H3    -1.263  -0.827  -0.818
H4    -1.203  -1.080  1.646
H5    2.150   -3.129  0.835
H6    1.274   0.825   -0.422
H7    -1.009  1.789   0.748
N8    0.415   -2.044  0.822
Br9   2.841   -0.942  1.897
H10   0.297   -0.133  1.711
H11   -1.069  1.458   -2.298
H12   0.855   -0.086  -1.886
C13   -0.300  -0.814  1.096
C14   -0.671  -0.144  -0.208
C15   -0.517  1.651   -1.379
C16   -1.341  1.245   -0.138
H17   -2.426  1.291   -0.199
H18   -0.112  2.659   -1.413

Bonds of each atom but hydrogen, with their lengths:
C1: H6 1.091, H12 1.087, C14 1.546, C15 1.545
C2: H5 1.081, N8 1.244, Br9 1.948
N8: C2 1.244, C13 1.449
Br9: C2 1.948
C13: H4 1.090, N8 1.449, H10 1.095, C14 1.512
C14: C1 1.546, H3 1.090, C13 1.512, C16 1.544
C15: C1 1.545, H11 1.089, C16 1.544, H18 1.087
C16: H7 1.091, C14 1.544, C15 1.544, H17 1.088

Double bond: C2=N8

SMILES: Br/C=N\CC1CCC1

Atoms in the order of the SMILES: Br9, C2, N8, C13, C14, C16, C15, C1


atom  x (Å)   y (Å)   z (Å)
C1    -0.664  -2.055  0.619
F2    1.439   3.421   -1.023
C3    0.113   -2.732  -1.559
H4    -0.382  2.653   0.300
F5    2.671   1.708   -1.455
C6    -0.954  -0.592  -1.259
C7    1.421   1.637   0.518
C8    0.141   1.848   0.804
C9    -0.050  -2.994  -0.202
C10   2.181   2.462   -0.461
H11   0.006   0.336   2.296
H12   -1.145  1.656   2.479
H13   0.295   -3.930  0.214
H14   -0.792  -2.266  1.673
C15   -0.655  1.010   1.749
H16   1.992   0.840   0.974
H17   -1.304  0.343   -1.675
H18   -2.369  0.859   0.443
H19   0.590   -3.459  -2.200
H20   -2.358  -0.305  1.758
C21   -0.342  -1.529  -2.085
F22   3.233   3.064   0.116
H23   -0.218  -1.317  -3.138
C24   -1.727  0.186   1.014
C25   -1.122  -0.843  0.101

Bonds of each atom but hydrogen, with their lengths:
C1: C9 1.390, H14 1.083, C25 1.395
F2: C10 1.336
C3: C9 1.392, H19 1.080, C21 1.390
F5: C10 1.340
C6: H17 1.082, C21 1.391, C25 1.393
C7: C8 1.328, C10 1.489, H16 1.081
C8: H4 1.084, C7 1.328, C15 1.493
C9: C1 1.390, C3 1.392, H13 1.081
C10: F2 1.336, F5 1.340, C7 1.489, F22 1.342
C15: C8 1.493, H11 1.091, H12 1.091, C24 1.539
C21: C3 1.390, C6 1.391, H23 1.081
F22: C10 1.342
C24: C15 1.539, H18 1.091, H20 1.092, C25 1.503
C25: C1 1.395, C6 1.393, C24 1.503

Double bond: C7=C8
Aromatic bonds: C1:C9, C1:C25, C3:C9, C3:C21, C6:C21, C6:C25

SMILES: FC(F)(F)/C=C/CCc1ccccc1

Atoms in the order of the SMILES: F22, C10, F5, F2, C7, C8, C15, C24, C25, C1, C9, C3, C21, C6